Geometry (calculated, isolated molecules, Å, at the energy minimum)

25
C8H11F3N2O
N 0.1830 0.8394 0.3597
H -1.4869 2.3691 -1.5906
N -1.7168 1.6177 -0.9541
C -0.6746 0.6013 -0.7800
C 1.7323 -2.0334 1.4747
H -2.6522 0.4835 -2.5452
C 1.3594 0.0692 0.4043
H 1.9313 0.3555 1.2862
H -1.3691 1.5591 1.5206
H -3.6763 0.7030 -1.1063
C -0.4986 0.9227 1.6440
C 2.9225 0.3131 -1.7424
H -1.5668 -1.3980 -1.3225
F 3.0524 -1.9771 1.2613
H 3.5630 0.4091 -2.5840
H -2.1228 -0.7183 0.2245
C -2.6539 0.5846 -1.4577
H -0.0232 0.4876 -1.6498
H -0.8129 -0.0548 2.0202
F 1.5343 -1.5527 2.7146
H 0.1718 1.3752 2.3726
O 1.0287 -1.3740 0.5539
C -1.7785 -0.4831 -0.7790
F 1.3616 -3.3027 1.4672
C 2.1923 0.2036 -0.7922
SMILES: C#C[C@H](OC(F)(F)F)N(C)[C@H]1CCN1

25
C8H11F3N2O
C -0.2503 -1.2527 -0.5420
C -1.2898 -2.2377 -0.8385
C 0.9016 1.6076 0.8260
F 2.4614 -1.4824 0.2252
F 1.8418 -2.5013 2.0207
C 1.4834 -2.2250 0.7785
O 0.3123 -1.5930 0.7964
H 0.5662 -1.3428 -1.2575
H 1.8269 3.2379 -0.3131
H -2.8572 -3.7979 -1.3272
H 1.1385 0.6851 -1.1419
H 0.4832 3.8268 0.6952
H -2.7088 -0.2732 -0.0114
N -0.1059 2.4134 -0.8395
H -2.1238 1.3824 0.2137
H 0.1807 1.5382 1.6359
F 1.4511 -3.3680 0.0835
C -2.1211 -3.0671 -1.0998
C 0.3298 1.0574 -0.5031
H -1.6584 0.1089 1.3650
C -1.8678 0.3325 0.3156
C 0.8626 2.9788 0.1300
N -0.7257 0.0698 -0.5513
H 0.0067 2.6823 -1.8075
H 1.8628 1.2201 1.1472
SMILES: C#C[C@H](OC(F)(F)F)N(C)[C@@H]1CCN1

29
C9H17NO2
H 1.3543 2.7648 -0.3992
C -2.6915 -0.9504 0.0627
H -0.4314 1.4719 -2.1874
O -0.4806 -1.3470 -0.8360
C 1.6750 0.7391 0.3182
O -2.6531 -1.5187 1.3761
H 3.5670 1.5319 -0.3960
H 3.4632 1.3740 1.3593
H -1.9356 -2.7292 -0.8156
C 1.1905 -0.1392 1.4694
H 1.4735 0.3133 2.4208
H 1.7657 0.7271 -1.8362
C -1.8712 -1.6548 -0.9695
H -2.2095 -1.3869 -1.9695
H -4.6828 -1.0014 1.0038
H 1.2762 2.5903 1.3542
H 1.6373 -1.1326 1.4182
C 1.3735 0.0839 -1.0463
H 1.8917 -0.8743 -1.1005
H -4.1276 -2.6040 0.2993
C -3.8674 -1.6056 0.6292
H 3.6929 -0.0618 0.3578
N -0.9112 0.6324 -1.8823
H -0.0703 2.0400 0.3567
C 3.1903 0.9047 0.4136
H -2.6577 0.1308 0.0411
C -0.0852 -0.1492 -1.3129
H 0.1082 -0.2622 1.4619
C 1.0159 2.1129 0.4089
SMILES: CC(C)(C)CC(=N)OC[C@H]1CO1